**Reaction energies, computed (isolated molecules, 298.15 K, from a machine-learned potential, ±3 kJ/mol)**

reaction	type	heat of reaction (kJ/mol)	ΔG (kJ/mol)
O=C(O)c1cnc(S)nc1 + methane (C) ⇌ Cc1cnc(S)nc1 + formic acid (O=CO)	exchange of groups with methane	36	24
O=C(O)c1cnc([N+](=O)[O-])nc1 + nitric acid (O[N+](=O)[O-]) ⇌ O=C(O)c1cnc([N+](=O)[O-])nc1[N+](=O)[O-] + water (O)	nitration of the aromatic ring with nitric acid	-79	-73